Conformers (computed, isolated molecules, atoms numbered as in the SMILES, hydrogens last, machine-learned potential, ±0.4 kJ/mol):

C[S@](=O)[C@@H](Cl)Cc1ccc([N+](=O)[O-])cc1:

conformer,shape,energy above the lowest (kJ/mol)
1,C1-S2-C4-Cl5 -69°; S2-C4-C6-C7 160°; C4-C6-C7-C8 -81°; C9-C10-N11-O12 -179°,0.0
2,C1-S2-C4-Cl5 47°; S2-C4-C6-C7 60°; C4-C6-C7-C8 -99°; C9-C10-N11-O12 -2°,1.6
3,C1-S2-C4-Cl5 52°; S2-C4-C6-C7 173°; C4-C6-C7-C8 -80°; C9-C10-N11-O12 1°,4.9
4,C1-S2-C4-Cl5 -49°; S2-C4-C6-C7 -67°; C4-C6-C7-C8 -81°; C9-C10-N11-O12 -180°,6.8

C[S@](=O)[C@H](Cl)Cc1ccco1:

conformer,shape,energy above the lowest (kJ/mol)
1,C1-S2-C4-Cl5 -70°; S2-C4-C6-C7 -173°; C4-C6-C7-C8 -115°,0.0
2,C1-S2-C4-Cl5 -74°; S2-C4-C6-C7 59°; C4-C6-C7-C8 -87°,1.3
3,C1-S2-C4-Cl5 -69°; S2-C4-C6-C7 -172°; C4-C6-C7-C8 89°,3.4
4,C1-S2-C4-Cl5 -69°; S2-C4-C6-C7 65°; C4-C6-C7-C8 98°,5.1

C[S@](=O)[C@@H](Cl)Cc1ccco1:

conformer,shape,energy above the lowest (kJ/mol)
1,C1-S2-C4-Cl5 50°; S2-C4-C6-C7 60°; C4-C6-C7-C8 -114°,0.0
2,C1-S2-C4-Cl5 -69°; S2-C4-C6-C7 164°; C4-C6-C7-C8 112°,0.6
3,C1-S2-C4-Cl5 53°; S2-C4-C6-C7 173°; C4-C6-C7-C8 116°,2.4
4,C1-S2-C4-Cl5 -66°; S2-C4-C6-C7 -74°; C4-C6-C7-C8 -68°,7.9
5,C1-S2-C4-Cl5 -56°; S2-C4-C6-C7 -61°; C4-C6-C7-C8 113°,8.2